# Conformers (calculated, gas phase, atoms numbered as in the SMILES, hydrogens last, from a machine-learned potential, ±0.004 eV)

## CC(=O)O[C@H](CC(C)(C)C)C(N)=O

conformer,shape,relative energy (eV)
1,C1-C2-O4-C5 177°; C2-O4-C5-C6 -150°; O4-C5-C6-C7 155°; C5-C6-C7-C8 -68°; O4-C5-C11-N12 -84°; hydrogen bond N12-H···O3 2.11 Å,0.000
2,C1-C2-O4-C5 174°; C2-O4-C5-C6 -147°; O4-C5-C6-C7 83°; C5-C6-C7-C8 68°; O4-C5-C11-N12 -71°; hydrogen bond N12-H···O3 2.09 Å,0.002
3,C1-C2-O4-C5 178°; C2-O4-C5-C6 -79°; O4-C5-C6-C7 -51°; C5-C6-C7-C8 -170°; O4-C5-C11-N12 -10°,0.035
4,C1-C2-O4-C5 -175°; C2-O4-C5-C6 -177°; O4-C5-C6-C7 78°; C5-C6-C7-C8 63°; O4-C5-C11-N12 -146°,0.054

## C#CC[Si](C)(C)CC(=O)n1nnnc1C(F)(F)F

conformer,shape,relative energy (eV)
1,C2-C3-Si4-C5 -50°; C3-Si4-C7-C8 -59°; Si4-C7-C8-O9 -86°; C7-C8-N10-N11 -2°; N13-C14-C15-F16 3°,0.000
2,C2-C3-Si4-C5 -47°; C3-Si4-C7-C8 -18°; Si4-C7-C8-O9 91°; C7-C8-N10-N11 2°; N13-C14-C15-F16 -122°,0.045
3,C2-C3-Si4-C5 -176°; C3-Si4-C7-C8 -175°; Si4-C7-C8-O9 -85°; C7-C8-N10-N11 7°; N13-C14-C15-F16 -1°,0.064
4,C2-C3-Si4-C5 65°; C3-Si4-C7-C8 68°; Si4-C7-C8-O9 -85°; C7-C8-N10-N11 10°; N13-C14-C15-F16 117°,0.071
5,C2-C3-Si4-C5 65°; C3-Si4-C7-C8 -58°; Si4-C7-C8-O9 -87°; C7-C8-N10-N11 9°; N13-C14-C15-F16 -121°,0.082

## NNc1cnc2cncnc2n1

conformer,shape,relative energy (eV)
1,H13-N1-N2-C3 -30°; N1-N2-C3-C4 170°,0.000
2,H13-N1-N2-C3 -103°; N1-N2-C3-C4 -21°,0.075
3,H13-N1-N2-C3 -44°; N1-N2-C3-C4 -19°,0.134